## Proton affinities of CC(=O)OCOCC(N)=O (calculated, gas phase, 298.15 K, from a machine-learned potential, ±0.02 eV)

ion formed	atom	proton affinity (eV)
CC(=O)OCOCC(N)=[OH+]	O	9.428